**Computed conformers (isolated molecules, atoms numbered as in the SMILES, hydrogens last, ±0.1 kcal/mol)**

CCN[C@@H](C(=O)O)[S@@](C)=O

| conformer | shape | relative energy (kcal/mol) |
| --- | --- | --- |
| 1 | C1-C2-N3-C4 -178°; C2-N3-C4-C5 111°; N3-C4-C5-O6 -11°; C4-C5-O7-H18 -12°; N3-C4-S8-C9 68°; hydrogen bond N3-H···O6 2.21 Å; hydrogen bond O7-H···O10 1.75 Å | 0.00 |
| 2 | C1-C2-N3-C4 179°; C2-N3-C4-C5 98°; N3-C4-C5-O6 -173°; C4-C5-O7-H18 -1°; N3-C4-S8-C9 -76°; hydrogen bond N3-H···O10 2.06 Å; hydrogen bond O7-H···N3 1.90 Å | 0.27 |
| 3 | C1-C2-N3-C4 78°; C2-N3-C4-C5 92°; N3-C4-C5-O6 -10°; C4-C5-O7-H18 -14°; N3-C4-S8-C9 68°; hydrogen bond O7-H···O10 1.75 Å | 0.73 |
| 4 | C1-C2-N3-C4 70°; C2-N3-C4-C5 104°; N3-C4-C5-O6 -175°; C4-C5-O7-H18 -2°; N3-C4-S8-C9 -78°; hydrogen bond N3-H···O10 2.06 Å; hydrogen bond O7-H···N3 1.89 Å | 1.01 |
| 5 | C1-C2-N3-C4 -179°; C2-N3-C4-C5 -50°; N3-C4-C5-O6 -28°; C4-C5-O7-H18 -5°; N3-C4-S8-C9 76°; hydrogen bond O7-H···O10 1.69 Å | 2.06 |

CN(C)[C@@H](NCF)C(=O)O

| conformer | shape | relative energy (kcal/mol) |
| --- | --- | --- |
| 1 | C1-N2-C4-N5 -52°; N2-C4-N5-C6 -104°; C4-N5-C6-F7 -61°; N2-C4-C8-O9 -146°; C4-C8-O10-H21 -10°; hydrogen bond N5-H···O9 2.18 Å; hydrogen bond O10-H···N2 1.99 Å | 0.00 |
| 2 | C1-N2-C4-N5 -47°; N2-C4-N5-C6 -91°; C4-N5-C6-F7 97°; N2-C4-C8-O9 -150°; C4-C8-O10-H21 -9°; hydrogen bond O10-H···N2 1.94 Å | 1.01 |
| 3 | C1-N2-C4-N5 66°; N2-C4-N5-C6 -165°; C4-N5-C6-F7 -63°; N2-C4-C8-O9 111°; C4-C8-O10-H21 -177° | 3.18 |
| 4 | C1-N2-C4-N5 59°; N2-C4-N5-C6 72°; C4-N5-C6-F7 77°; N2-C4-C8-O9 -24°; C4-C8-O10-H21 173° | 5.07 |
| 5 | C1-N2-C4-N5 -52°; N2-C4-N5-C6 -178°; C4-N5-C6-F7 59°; N2-C4-C8-O9 -99°; C4-C8-O10-H21 -177° | 5.22 |

CN(C)[C@@H](N[Si](C)(C)C)C(=O)O

| conformer | shape | relative energy (kcal/mol) |
| --- | --- | --- |
| 1 | C1-N2-C4-N5 71°; N2-C4-N5-Si6 -129°; C4-N5-Si6-C7 65°; N2-C4-C10-O11 -148°; C4-C10-O12-H30 -10°; hydrogen bond O12-H···N2 1.95 Å | 0.00 |
| 2 | C1-N2-C4-N5 172°; N2-C4-N5-Si6 -143°; C4-N5-Si6-C7 -66°; N2-C4-C10-O11 148°; C4-C10-O12-H30 12°; hydrogen bond O12-H···N2 2.02 Å | 2.15 |
| 3 | C1-N2-C4-N5 -66°; N2-C4-N5-Si6 -57°; C4-N5-Si6-C7 -41°; N2-C4-C10-O11 81°; C4-C10-O12-H30 177° | 2.25 |